Relaxed molecules: calculated positions (pm); atoms in the order of the SMILES, hydrogens last

{"atoms": ["C", "O", "S", "O", "O", "C", "C", "C", "C", "C", "C", "F", "F", "C", "H", "H", "H", "H", "H", "H", "H", "H"],
 "positions": [[253.2, -133.0, 118.9], [136.4, -173.6, 192.8], [32.8, -60.4, 229.5], [-60.5, -123.5, 315.5], [103.6, 56.8, 268.3], [-44.9, -28.9, 74.7], [-138.9, -119.7, 26.9], [-198.3, -96.0, -96.2], [-164.4, 17.2, -169.9], [-70.6, 107.3, -120.5], [-37.3, 232.0, -197.3], [-59.0, 213.4, -329.9], [93.7, 263.4, -181.3], [-10.2, 84.6, 2.8], [224.6, -98.1, 19.8], [314.0, -222.4, 110.8], [306.1, -55.1, 173.0], [-164.9, -206.3, 86.0], [-271.5, -165.3, -134.9], [-210.5, 35.2, -265.9], [-95.8, 318.6, -166.3], [62.4, 153.8, 43.1]]}

SMILES: COS(=O)(=O)c1cccc(C(F)F)c1


{"atoms": ["C", "C", "C", "C", "C", "O", "O", "C", "C", "C", "C", "O", "O", "H", "H", "H", "H", "H", "H", "H", "H", "H", "H"],
 "positions": [[-270.3, 221.3, 16.4], [-150.5, 218.9, 3.5], [-5.3, 210.5, -10.2], [53.0, 101.2, 78.7], [203.5, 89.2, 61.8], [281.0, 175.6, 32.7], [240.6, -38.8, 84.1], [124.9, -118.4, 116.8], [5.5, -42.9, 58.3], [-16.8, -77.3, -88.2], [-64.8, -218.6, -106.2], [-91.1, -295.9, -17.7], [-76.9, -250.2, -236.6], [-375.8, 225.4, 27.2], [40.9, 305.4, 16.7], [20.8, 192.2, -114.5], [35.9, 128.1, 183.2], [139.8, -217.1, 74.3], [117.9, -126.4, 225.2], [-85.1, -64.3, 114.4], [74.2, -64.4, -147.3], [-92.3, -12.2, -132.7], [-109.1, -341.2, -239.9]]}

SMILES: C#CC[C@@H]1C(=O)OC[C@@H]1CC(=O)O